Conformers, computed (isolated molecules, atoms numbered as in the SMILES, hydrogens last, ±0.1 kcal/mol)

CNC(=O)[C@@H]1OC[C@H]1OC(F)(F)F:

| conformer | shape | ΔE (kcal/mol) |
| --- | --- | --- |
| 1 | C1-N2-C3-O4 2°; N2-C3-C5-O6 -4°; C7-C8-O9-C10 -91°; C8-O9-C10-F11 175°; hydrogen bond N2-H···O6 2.14 Å | 0.00 |
| 2 | C1-N2-C3-O4 1°; N2-C3-C5-O6 -4°; C7-C8-O9-C10 -89°; C8-O9-C10-F11 -64°; hydrogen bond N2-H···O6 2.16 Å | 0.06 |
| 3 | C1-N2-C3-O4 2°; N2-C3-C5-O6 -8°; C7-C8-O9-C10 -175°; C8-O9-C10-F11 180°; hydrogen bond N2-H···O6 2.15 Å | 0.35 |
| 4 | C1-N2-C3-O4 3°; N2-C3-C5-O6 -7°; C7-C8-O9-C10 -176°; C8-O9-C10-F11 60°; hydrogen bond N2-H···O6 2.15 Å | 0.36 |

CNC(=O)COC(=O)COc1cnc(OC(F)(F)F)nc1:

| conformer | shape | ΔE (kcal/mol) |
| --- | --- | --- |
| 1 | C1-N2-C3-O4 4°; N2-C3-C5-O6 167°; C3-C5-O6-C7 -64°; C5-O6-C7-O8 -15°; O6-C7-C9-O10 180° | 0.00 |
| 2 | C1-N2-C3-O4 2°; N2-C3-C5-O6 -1°; C3-C5-O6-C7 137°; C5-O6-C7-O8 4°; O6-C7-C9-O10 16° | 0.34 |
| 3 | C1-N2-C3-O4 0°; N2-C3-C5-O6 13°; C3-C5-O6-C7 86°; C5-O6-C7-O8 -1°; O6-C7-C9-O10 19° | 0.38 |
| 4 | C1-N2-C3-O4 2°; N2-C3-C5-O6 2°; C3-C5-O6-C7 117°; C5-O6-C7-O8 2°; O6-C7-C9-O10 21° | 0.42 |
| 5 | C1-N2-C3-O4 2°; N2-C3-C5-O6 -4°; C3-C5-O6-C7 146°; C5-O6-C7-O8 5°; O6-C7-C9-O10 14° | 0.49 |

CNC(=O)N(C(=O)C1CC1)[C@@H]([P@@](CC#N)c1nnns1)S(C)(=O)=O:

| conformer | shape | ΔE (kcal/mol) |
| --- | --- | --- |
| 1 | C1-N2-C3-O4 -3°; N2-C3-N5-C6 156°; C3-N5-C6-O7 164°; N5-C6-C8-C9 -152°; C3-N5-C11-P12 -24°; hydrogen bond N2-H···O23 1.93 Å | 0.00 |
| 2 | C1-N2-C3-O4 -4°; N2-C3-N5-C6 -7°; C3-N5-C6-O7 11°; N5-C6-C8-C9 130°; C3-N5-C11-P12 113°; hydrogen bond N2-H···O7 1.76 Å | 2.36 |
| 3 | C1-N2-C3-O4 4°; N2-C3-N5-C6 -39°; C3-N5-C6-O7 172°; N5-C6-C8-C9 -150°; C3-N5-C11-P12 142° | 4.10 |
| 4 | C1-N2-C3-O4 0°; N2-C3-N5-C6 -29°; C3-N5-C6-O7 171°; N5-C6-C8-C9 119°; C3-N5-C11-P12 -41° | 4.11 |
| 5 | C1-N2-C3-O4 -3°; N2-C3-N5-C6 -151°; C3-N5-C6-O7 -163°; N5-C6-C8-C9 -148°; C3-N5-C11-P12 122°; hydrogen bond N2-H···O23 1.92 Å | 5.38 |

CNC(=O)N(C(=O)C1CC1)[C@@H]([P@](CC#N)c1nnns1)S(C)(=O)=O:

| conformer | shape | ΔE (kcal/mol) |
| --- | --- | --- |
| 1 | C1-N2-C3-O4 3°; N2-C3-N5-C6 -153°; C3-N5-C6-O7 -165°; N5-C6-C8-C9 -146°; C3-N5-C11-P12 117°; hydrogen bond N2-H···O23 1.93 Å | 0.00 |
| 2 | C1-N2-C3-O4 -4°; N2-C3-N5-C6 135°; C3-N5-C6-O7 169°; N5-C6-C8-C9 -148°; C3-N5-C11-P12 163°; hydrogen bond N2-H···N15 2.12 Å | 1.53 |
| 3 | C1-N2-C3-O4 1°; N2-C3-N5-C6 97°; C3-N5-C6-O7 -173°; N5-C6-C8-C9 160°; C3-N5-C11-P12 126°; hydrogen bond N2-H···N17 1.98 Å | 3.29 |
| 4 | C1-N2-C3-O4 0°; N2-C3-N5-C6 -50°; C3-N5-C6-O7 169°; N5-C6-C8-C9 134°; C3-N5-C11-P12 -55°; hydrogen bond N2-H···N15 2.11 Å | 4.30 |
| 5 | C1-N2-C3-O4 3°; N2-C3-N5-C6 -21°; C3-N5-C6-O7 161°; N5-C6-C8-C9 124°; C3-N5-C11-P12 -68° | 6.76 |

CNC(=O)N(c1c(CN)nnn1C)P(C)C:

| conformer | shape | ΔE (kcal/mol) |
| --- | --- | --- |
| 1 | C1-N2-C3-O4 5°; N2-C3-N5-C6 -7°; C3-N5-C6-C7 72°; C6-C7-C8-N9 -92°; C7-C8-N9-H23 -64°; hydrogen bond N2-H···N9 2.09 Å | 0.00 |
| 2 | C1-N2-C3-O4 -6°; N2-C3-N5-C6 17°; C3-N5-C6-C7 -84°; C6-C7-C8-N9 86°; C7-C8-N9-H23 65°; hydrogen bond N2-H···N9 2.13 Å | 1.52 |
| 3 | C1-N2-C3-O4 -8°; N2-C3-N5-C6 6°; C3-N5-C6-C7 -106°; C6-C7-C8-N9 -91°; C7-C8-N9-H23 54° | 2.62 |
| 4 | C1-N2-C3-O4 8°; N2-C3-N5-C6 8°; C3-N5-C6-C7 76°; C6-C7-C8-N9 70°; C7-C8-N9-H23 60° | 2.87 |
| 5 | C1-N2-C3-O4 4°; N2-C3-N5-C6 -176°; C3-N5-C6-C7 103°; C6-C7-C8-N9 129°; C7-C8-N9-H23 55° | 3.00 |

CNC(=O)N[C@H]1CC[C@](SC)([C@@](O)(CCO)c2nnsn2)CC1:

| conformer | shape | ΔE (kcal/mol) |
| --- | --- | --- |
| 1 | C1-N2-C3-O4 164°; N2-C3-N5-C6 -168°; C3-N5-C6-C7 74°; C8-C9-S10-C11 -39°; C8-C9-C12-O13 66°; N5 on C6 equatorial; S10 on C9 axial; C12 on C9 equatorial; hydrogen bond O13-H···N21 2.05 Å; hydrogen bond O16-H···O13 2.01 Å | 0.00 |
| 2 | C1-N2-C3-O4 176°; N2-C3-N5-C6 172°; C3-N5-C6-C7 162°; C8-C9-S10-C11 157°; C8-C9-C12-O13 -171°; N5 on C6 equatorial; S10 on C9 axial; C12 on C9 equatorial; hydrogen bond O13-H···N18 1.97 Å; hydrogen bond O16-H···O13 2.01 Å | 0.08 |
| 3 | C1-N2-C3-O4 11°; N2-C3-N5-C6 -168°; C3-N5-C6-C7 76°; C8-C9-S10-C11 151°; C8-C9-C12-O13 54°; N5 on C6 equatorial; S10 on C9 axial; C12 on C9 equatorial; hydrogen bond O13-H···N21 2.18 Å | 3.57 |
| 4 | C1-N2-C3-O4 10°; N2-C3-N5-C6 -171°; C3-N5-C6-C7 -68°; C8-C9-S10-C11 147°; C8-C9-C12-O13 55°; N5 on C6 equatorial; S10 on C9 axial; C12 on C9 equatorial; hydrogen bond O13-H···N18 2.13 Å; hydrogen bond O16-H···O13 2.02 Å | 3.88 |
| 5 | C1-N2-C3-O4 163°; N2-C3-N5-C6 -169°; C3-N5-C6-C7 74°; C8-C9-S10-C11 -37°; C8-C9-C12-O13 -50°; N5 on C6 equatorial; S10 on C9 axial; C12 on C9 equatorial; hydrogen bond O13-H···N18 2.05 Å | 5.99 |